Conformers (calculated, isolated molecules, atoms numbered as in the SMILES, hydrogens last, ±0.1 kcal/mol)

C=C(/C=C/C(C)C)c1cccs1

conformer	shape	ΔE (kcal/mol)
1	C1-C2-C3-C4 -167°; C3-C4-C5-C6 119°; C1-C2-C8-C9 -137°	0.00
2	C1-C2-C3-C4 -167°; C3-C4-C5-C6 124°; C1-C2-C8-C9 46°	0.63
3	C1-C2-C3-C4 43°; C3-C4-C5-C6 -1°; C1-C2-C8-C9 -161°	1.07
4	C1-C2-C3-C4 42°; C3-C4-C5-C6 121°; C1-C2-C8-C9 28°	1.41
5	C1-C2-C3-C4 41°; C3-C4-C5-C6 -2°; C1-C2-C8-C9 27°	1.65

FC(F)(F)O[C@@H]1COC[C@H]1Cl

conformer	shape	ΔE (kcal/mol)
1	F1-C2-O5-C6 64°; C2-O5-C6-C7 -152°	0.00
2	F1-C2-O5-C6 56°; C2-O5-C6-C7 -102°	0.36
3	F1-C2-O5-C6 -58°; C2-O5-C6-C7 -157°	0.76
4	F1-C2-O5-C6 55°; C2-O5-C6-C7 -94°	0.80
5	F1-C2-O5-C6 -68°; C2-O5-C6-C7 49°	3.75

N#CN1CC[C@@H](O)C1

conformer	shape	ΔE (kcal/mol)
1	C5-C6-O7-H14 175°	0.00
2	C5-C6-O7-H14 -64°	0.22
3	C5-C6-O7-H14 -75°	1.43
4	C5-C6-O7-H14 57°	1.67

CO[C@@H]1CC[C@@H]2SCC[C@@H]2[C@@H]1Cl

conformer	shape	ΔE (kcal/mol)
1	C1-O2-C3-C4 -86°; O2 on C3 axial; S7 on C6 equatorial; C9 on C10 axial; Cl12 on C11 equatorial	0.00
2	C1-O2-C3-C4 -176°; O2 on C3 equatorial; S7 on C6 axial; C9 on C10 equatorial; Cl12 on C11 axial	3.23
3	C1-O2-C3-C4 -168°	4.32
4	C1-O2-C3-C4 -65°	4.68
5	C1-O2-C3-C4 -171°	5.08